A distorted molecule, calculated positions (Å), relaxed positions (Å), forces (eV/Å, ±0.009) and work on the way back, half of force times distance (eV). Atoms in the order of the SMILES, hydrogens last

CO[C@@H]1[C@@H]2[C@@H](c3ccc([N+](=O)[O-])cc3)[C@H]12

atom x y z x0 y0 z0 Fx Fy Fz work
C1 1.33 2.97 2.84 1.33 3.05 3.06 2.85 2.32 15.35 1.78
O2 0.86 3.10 1.73 0.92 3.14 1.71 -0.22 0.01 -9.32 0.09
C3 1.77 2.28 0.91 1.68 2.30 0.90 -3.58 0.23 -0.30 0.16
C4 1.14 1.77 -0.25 1.06 1.71 -0.30 -1.49 -0.63 -4.10 0.18
C5 0.04 0.91 0.29 0.03 0.85 0.37 -4.43 -0.47 2.47 0.14
C6 -0.48 -0.40 -0.30 -0.48 -0.34 -0.36 1.61 2.06 -0.19 0.07
C7 -1.78 -0.79 -0.19 -1.82 -0.72 -0.22 -5.06 4.86 3.93 0.21
C8 -2.38 -1.73 -0.87 -2.33 -1.82 -0.88 15.10 -0.15 -3.90 0.40
C9 -1.44 -2.57 -1.72 -1.48 -2.54 -1.70 -1.57 2.41 1.17 0.08
N10 -1.92 -3.68 -2.41 -2.00 -3.71 -2.42 -8.93 -0.16 2.44 0.35
O11 -3.23 -3.96 -2.28 -3.19 -3.97 -2.28 3.64 1.41 -0.15 0.07
O12 -1.23 -4.37 -3.01 -1.22 -4.35 -3.11 3.97 -3.19 -3.19 0.15
C13 -0.15 -2.28 -1.97 -0.14 -2.20 -1.87 -6.90 8.64 10.11 0.82
C14 0.27 -1.15 -1.08 0.35 -1.10 -1.19 5.45 -1.88 -5.04 0.45
C15 1.30 0.82 0.96 1.44 0.83 0.87 5.76 -0.40 -0.22 0.41
H16 0.66 3.76 3.63 0.69 3.72 3.63 1.73 -2.15 -1.82 0.07
H17 2.48 3.32 3.22 2.37 3.35 3.18 -2.16 -0.39 -1.91 0.15
H18 1.31 1.99 3.42 1.21 2.03 3.43 -0.44 0.49 -1.21 0.03
H19 2.75 2.67 0.72 2.72 2.62 0.81 0.52 -0.10 0.88 0.03
H20 1.39 1.77 -1.38 1.39 1.68 -1.32 0.09 -0.25 2.23 0.08
H21 -0.84 1.29 0.98 -0.71 1.35 0.98 1.87 0.03 -1.64 0.12
H22 -2.60 -0.08 0.44 -2.46 -0.13 0.43 2.60 -1.84 -1.44 0.24
H23 -3.18 -2.06 -0.85 -3.36 -2.12 -0.78 -13.71 -4.75 0.73 1.40
H24 0.41 -2.75 -2.48 0.48 -2.80 -2.52 7.17 -5.84 -6.58 0.53
H25 1.39 -0.83 -1.38 1.39 -0.82 -1.32 -2.55 -0.50 1.20 0.03
H26 2.11 0.06 0.83 2.13 0.00 0.91 -1.32 0.23 0.52 0.00

Sum of the work: 8.03 eV. Energy above the relaxed shape: 7.78 eV